Acidities (computed, isolated molecules, 298.15 K, machine-learned potential, ±0.5 kcal/mol):

N#CCOC(=O)C(N)F:

{"ion_formed": "N#C[CH-]OC(=O)C(N)F", "atom": "C", "deprotonation_enthalpy_kcal_per_mol": 358.6}
{"ion_formed": "N#CCOC(=O)[C-](N)F", "atom": "C", "deprotonation_enthalpy_kcal_per_mol": 362.1}

N#CCOC(=O)C(N)N:

{"ion_formed": "N#CCOC(=O)[C-](N)N", "atom": "C", "deprotonation_enthalpy_kcal_per_mol": 360.0}
{"ion_formed": "N#C[CH-]OC(=O)C(N)N", "atom": "C", "deprotonation_enthalpy_kcal_per_mol": 361.0}
{"ion_formed": "N#CCOC(=O)C([NH-])N", "atom": "N", "deprotonation_enthalpy_kcal_per_mol": 371.7}

N#CCOC(=O)C(N)S:

{"ion_formed": "N#CCOC(=O)C(N)[S-]", "atom": "S", "deprotonation_enthalpy_kcal_per_mol": 334.5}
{"ion_formed": "N#CCOC(=O)[C-](N)S", "atom": "C", "deprotonation_enthalpy_kcal_per_mol": 351.1}
{"ion_formed": "N#C[CH-]OC(=O)C(N)S", "atom": "C", "deprotonation_enthalpy_kcal_per_mol": 359.3}

NC(Br)C(=O)OCF:

{"ion_formed": "N[C-](Br)C(=O)OCF", "atom": "C", "deprotonation_enthalpy_kcal_per_mol": 358.7}

NC(Br)C(=O)OCO:

{"ion_formed": "N[C-](Br)C(=O)OCO", "atom": "C", "deprotonation_enthalpy_kcal_per_mol": 359.6}

NC(Br)C(=O)OCS:

{"ion_formed": "NC(Br)C(=O)OC[S-]", "atom": "S", "deprotonation_enthalpy_kcal_per_mol": 340.5}
{"ion_formed": "N[C-](Br)C(=O)OCS", "atom": "C", "deprotonation_enthalpy_kcal_per_mol": 360.0}

NC(C=O)C(=O)OCF:

{"ion_formed": "N[C-](C=O)C(=O)OCF", "atom": "C", "deprotonation_enthalpy_kcal_per_mol": 331.4}
{"ion_formed": "[NH-]C(C=O)C(=O)OCF", "atom": "N", "deprotonation_enthalpy_kcal_per_mol": 372.5}

NC(C=O)C(=O)OCO:

{"ion_formed": "N[C-](C=O)C(=O)OCO", "atom": "C", "deprotonation_enthalpy_kcal_per_mol": 331.8}
{"ion_formed": "[NH-]C(C=O)C(=O)OCO", "atom": "N", "deprotonation_enthalpy_kcal_per_mol": 374.8}

NC(C=O)C(=O)OCS:

{"ion_formed": "N[C-](C=O)C(=O)OCS", "atom": "C", "deprotonation_enthalpy_kcal_per_mol": 332.9}
{"ion_formed": "NC(C=O)C(=O)OC[S-]", "atom": "S", "deprotonation_enthalpy_kcal_per_mol": 337.2}
{"ion_formed": "[NH-]C(C=O)C(=O)OCS", "atom": "N", "deprotonation_enthalpy_kcal_per_mol": 372.0}

NC(CO)C(=O)OCF:

{"ion_formed": "N[C-](CO)C(=O)OCF", "atom": "C", "deprotonation_enthalpy_kcal_per_mol": 357.0}
{"ion_formed": "NC(C[O-])C(=O)OCF", "atom": "O", "deprotonation_enthalpy_kcal_per_mol": 363.0}
{"ion_formed": "[NH-]C(CO)C(=O)OCF", "atom": "N", "deprotonation_enthalpy_kcal_per_mol": 371.2}

NC(CO)C(=O)OCO:

{"ion_formed": "N[C-](CO)C(=O)OCO", "atom": "C", "deprotonation_enthalpy_kcal_per_mol": 356.9}
{"ion_formed": "NC(C[O-])C(=O)OCO", "atom": "O", "deprotonation_enthalpy_kcal_per_mol": 362.9}
{"ion_formed": "[NH-]C(CO)C(=O)OCO", "atom": "N", "deprotonation_enthalpy_kcal_per_mol": 374.1}

NC(Cl)C(=O)OCF:

{"ion_formed": "N[C-](Cl)C(=O)OCF", "atom": "C", "deprotonation_enthalpy_kcal_per_mol": 358.6}